Conformers (computed, isolated molecules, atoms numbered as in the SMILES, hydrogens last, machine-learned potential, ±0.1 kcal/mol)

COC(=O)c1cccc(NC(=O)COC(C)=O)c1

conformer: shape | relative energy (kcal/mol)
1: C1-O2-C3-O4 0°; O2-C3-C5-C6 1°; C8-C9-N10-C11 -1°; C9-N10-C11-O12 -2°; N10-C11-C13-O14 -69°; hydrogen bond N10-H···O17 2.00 Å | 0.00
2: C1-O2-C3-O4 0°; O2-C3-C5-C6 -180°; C8-C9-N10-C11 2°; C9-N10-C11-O12 -4°; N10-C11-C13-O14 -68°; hydrogen bond N10-H···O17 1.99 Å | 0.12
3: C1-O2-C3-O4 0°; O2-C3-C5-C6 179°; C8-C9-N10-C11 2°; C9-N10-C11-O12 -1°; N10-C11-C13-O14 2° | 0.33
4: C1-O2-C3-O4 -1°; O2-C3-C5-C6 -180°; C8-C9-N10-C11 -180°; C9-N10-C11-O12 3°; N10-C11-C13-O14 69°; hydrogen bond N10-H···O17 1.99 Å | 0.44
5: C1-O2-C3-O4 0°; O2-C3-C5-C6 -179°; C8-C9-N10-C11 179°; C9-N10-C11-O12 0°; N10-C11-C13-O14 2° | 0.75

CC(=O)N[C@@H]1CN[C@@H](N[C@@H]2CNCC[C@@H]2C=O)C1

1: C1-C2-N4-C5 177°; C2-N4-C5-C6 55°; N7-C8-N9-C10 -146°; C8-N9-C10-C11 -66°; C14-C15-C16-O17 6°; N9 on C10 equatorial; C16 on C15 axial | 0.00
2: C1-C2-N4-C5 -173°; C2-N4-C5-C6 -77°; N7-C8-N9-C10 -61°; C8-N9-C10-C11 -75°; C14-C15-C16-O17 10°; N9 on C10 equatorial; C16 on C15 axial | 0.14
3: C1-C2-N4-C5 -175°; C2-N4-C5-C6 -168°; N7-C8-N9-C10 -93°; C8-N9-C10-C11 -158°; C14-C15-C16-O17 11°; N9 on C10 equatorial; C16 on C15 axial | 1.00
4: C1-C2-N4-C5 -176°; C2-N4-C5-C6 -68°; N7-C8-N9-C10 -69°; C8-N9-C10-C11 -169°; C14-C15-C16-O17 -163°; hydrogen bond N9-H···O17 2.26 Å | 2.56
5: C1-C2-N4-C5 -7°; C2-N4-C5-C6 -104°; N7-C8-N9-C10 -55°; C8-N9-C10-C11 -157°; C14-C15-C16-O17 -139°; N9 on C10 equatorial; C16 on C15 axial; hydrogen bond N9-H···O17 2.12 Å | 3.05